**Conformers, calculated (isolated molecules, atoms numbered as in the SMILES, hydrogens last, ±0.4 kJ/mol)**

Oc1nnco1

| conformer | shape | ΔE (kJ/mol) |
| --- | --- | --- |
| 1 | H7-O1-C2-N3 0° | 0.0 |
| 2 | H7-O1-C2-N3 179° | 12.0 |

8
Oc1nnco1 conformer 1, 0.0 kJ/mol
O -1.004 -0.157 1.684
C -0.363 0.059 0.548
N -0.283 1.138 -0.148
N 0.523 0.793 -1.249
C 0.830 -0.441 -1.088
O 0.301 -0.991 0.045
H -1.436 0.669 1.925
H 1.433 -1.070 -1.716

8
Oc1nnco1 conformer 2, 12.0 kJ/mol
O -1.623 -0.983 -0.642
C -0.455 -0.553 -0.194
N 0.557 -1.271 0.136
N 1.537 -0.342 0.538
C 1.012 0.818 0.405
O -0.272 0.779 -0.062
H -2.198 -0.227 -0.792
H 1.443 1.779 0.610

COc1ccc(N(C=O)C(=O)O)cc1

| conformer | shape | ΔE (kJ/mol) |
| --- | --- | --- |
| 1 | C1-O2-C3-C4 -177°; C5-C6-N7-C8 -63°; C6-N7-C8-O9 177°; C6-N7-C10-O11 2°; N7-C10-O12-H21 1°; hydrogen bond O12-H···O9 1.66 Å | 0.0 |
| 2 | C1-O2-C3-C4 0°; C5-C6-N7-C8 -70°; C6-N7-C8-O9 0°; C6-N7-C10-O11 179°; N7-C10-O12-H21 -180° | 8.0 |
| 3 | C1-O2-C3-C4 -180°; C5-C6-N7-C8 81°; C6-N7-C8-O9 0°; C6-N7-C10-O11 180°; N7-C10-O12-H21 180° | 8.1 |
| 4 | C1-O2-C3-C4 -1°; C5-C6-N7-C8 64°; C6-N7-C8-O9 -1°; C6-N7-C10-O11 0°; N7-C10-O12-H21 -180° | 11.4 |
| 5 | C1-O2-C3-C4 -179°; C5-C6-N7-C8 -62°; C6-N7-C8-O9 -1°; C6-N7-C10-O11 0°; N7-C10-O12-H21 180° | 11.6 |

COC/C=N\C(=O)C[N+](=O)[O-]

| conformer | shape | ΔE (kJ/mol) |
| --- | --- | --- |
| 1 | C1-O2-C3-C4 -137°; O2-C3-C4-N5 27°; C4-N5-C6-O7 79°; N5-C6-C8-N9 180°; C6-C8-N9-O10 -85° | 0.0 |
| 2 | C1-O2-C3-C4 -74°; O2-C3-C4-N5 154°; C4-N5-C6-O7 69°; N5-C6-C8-N9 43°; C6-C8-N9-O10 53° | 4.9 |
| 3 | C1-O2-C3-C4 86°; O2-C3-C4-N5 37°; C4-N5-C6-O7 72°; N5-C6-C8-N9 -9°; C6-C8-N9-O10 -96° | 9.9 |
| 4 | C1-O2-C3-C4 180°; O2-C3-C4-N5 160°; C4-N5-C6-O7 68°; N5-C6-C8-N9 143°; C6-C8-N9-O10 119° | 10.7 |

19
COC/C=N\C(=O)C[N+](=O)[O-] conformer 1, 0.0 kJ/mol
C -0.022 1.906 0.863
O -0.825 0.883 0.289
C -1.565 0.149 1.225
C -1.502 -1.314 0.873
N -0.560 -1.870 0.234
C 0.596 -1.163 -0.125
O 1.497 -0.937 0.639
C 0.675 -0.909 -1.620
N 1.917 -0.151 -1.913
O 1.863 1.064 -1.799
O 2.903 -0.794 -2.226
H -0.644 2.658 1.351
H 0.534 2.355 0.048
H 0.679 1.476 1.581
H -2.610 0.473 1.236
H -1.169 0.271 2.240
H -2.328 -1.939 1.200
H 0.727 -1.851 -2.157
H -0.169 -0.306 -1.938

19
COC/C=N\C(=O)C[N+](=O)[O-] conformer 2, 4.9 kJ/mol
C -0.464 2.523 -0.726
O -0.395 2.494 0.689
C 0.049 1.249 1.161
C -1.031 0.206 1.031
N -0.875 -1.049 0.914
C 0.389 -1.633 0.942
O 1.098 -1.691 1.916
C 0.744 -2.396 -0.325
N 0.327 -1.641 -1.538
O 0.732 -0.487 -1.615
O -0.367 -2.205 -2.362
H 0.519 2.343 -1.167
H -1.157 1.770 -1.112
H -0.816 3.511 -1.004
H 0.958 0.921 0.646
H 0.280 1.370 2.220
H -2.051 0.585 1.054
H 0.238 -3.356 -0.349
H 1.822 -2.514 -0.376

19
COC/C=N\C(=O)C[N+](=O)[O-] conformer 3, 9.9 kJ/mol
C -1.944 0.739 0.394
O -0.657 1.263 0.690
C -0.114 0.682 1.848
C 0.606 -0.618 1.558
N 1.291 -0.846 0.517
C 1.548 0.140 -0.435
O 2.307 1.057 -0.257
C 0.953 -0.083 -1.818
N 0.369 -1.440 -1.983
O 1.072 -2.293 -2.495
O -0.772 -1.608 -1.576
H -1.907 -0.339 0.226
H -2.282 1.226 -0.516
H -2.641 0.965 1.204
H -0.888 0.510 2.601
H 0.612 1.384 2.259
H 0.555 -1.407 2.304
H 0.154 0.637 -1.962
H 1.736 0.032 -2.560

19
COC/C=N\C(=O)C[N+](=O)[O-] conformer 4, 10.7 kJ/mol
C -2.697 0.238 -1.911
O -1.709 1.133 -1.444
C -0.534 0.453 -1.087
C 0.447 1.482 -0.610
N 1.468 1.259 0.114
C 1.773 -0.046 0.500
O 2.145 -0.915 -0.246
C 1.717 -0.245 2.008
N 1.173 -1.604 2.277
O 1.875 -2.397 2.875
O 0.036 -1.810 1.876
H -3.568 0.831 -2.170
H -2.348 -0.303 -2.794
H -2.967 -0.485 -1.137
H -0.719 -0.292 -0.303
H -0.105 -0.079 -1.946
H 0.254 2.504 -0.923
H 1.047 0.465 2.482
H 2.713 -0.191 2.438

N#CCOC(=O)OC[SiH3]

| conformer | shape | ΔE (kJ/mol) |
| --- | --- | --- |
| 1 | C2-C3-O4-C5 79°; C3-O4-C5-O6 2°; O4-C5-O7-C8 -180°; C5-O7-C8-Si9 -179° | 0.0 |
| 2 | C2-C3-O4-C5 -180°; C3-O4-C5-O6 0°; O4-C5-O7-C8 -180°; C5-O7-C8-Si9 179° | 1.6 |
| 3 | C2-C3-O4-C5 77°; C3-O4-C5-O6 3°; O4-C5-O7-C8 179°; C5-O7-C8-Si9 -85° | 1.6 |
| 4 | C2-C3-O4-C5 -77°; C3-O4-C5-O6 -2°; O4-C5-O7-C8 179°; C5-O7-C8-Si9 -87° | 1.7 |
| 5 | C2-C3-O4-C5 -179°; C3-O4-C5-O6 0°; O4-C5-O7-C8 179°; C5-O7-C8-Si9 -88° | 3.3 |

16
N#CCOC(=O)OC[SiH3] conformer 1, 0.0 kJ/mol
N -3.378 1.133 -2.385
C -3.173 0.609 -1.376
C -2.934 -0.077 -0.100
O -1.645 -0.677 -0.069
C -0.650 0.193 0.187
O -0.794 1.361 0.418
O 0.491 -0.480 0.142
C 1.664 0.325 0.405
Si 3.165 -0.805 0.267
H -3.641 -0.893 0.007
H -3.049 0.633 0.715
H 1.704 1.144 -0.313
H 1.579 0.769 1.397
H 3.237 -1.371 -1.090
H 4.358 0.021 0.535
H 3.065 -1.885 1.262

16
N#CCOC(=O)OC[SiH3] conformer 2, 1.6 kJ/mol
N -2.913 1.660 -3.685
C -2.034 1.075 -3.217
C -0.906 0.318 -2.677
O -0.910 0.499 -1.263
C 0.092 -0.158 -0.659
O 0.916 -0.827 -1.221
O 0.001 0.070 0.644
C 1.026 -0.576 1.433
Si 0.730 -0.109 3.235
H -1.011 -0.735 -2.927
H 0.025 0.684 -3.105
H 2.006 -0.247 1.087
H 0.974 -1.653 1.277
H -0.600 -0.579 3.658
H 0.826 1.352 3.388
H 1.778 -0.773 4.032

16
N#CCOC(=O)OC[SiH3] conformer 3, 1.6 kJ/mol
N -0.723 -0.254 -3.658
C -1.399 -0.324 -2.724
C -2.269 -0.435 -1.546
O -1.560 -0.951 -0.428
C -0.769 -0.042 0.175
O -0.691 1.115 -0.133
O -0.123 -0.659 1.150
C 0.805 0.181 1.885
Si 2.486 0.261 1.022
H -2.693 0.540 -1.320
H -3.059 -1.151 -1.749
H 0.887 -0.292 2.860
H 0.370 1.171 2.011
H 2.318 0.737 -0.360
H 3.086 -1.085 1.021
H 3.335 1.188 1.794

16
N#CCOC(=O)OC[SiH3] conformer 4, 1.7 kJ/mol
N 3.427 -2.083 -1.542
C 2.290 -2.184 -1.367
C 0.842 -2.333 -1.170
O 0.157 -1.106 -1.384
C 0.267 -0.241 -0.357
O 0.847 -0.463 0.671
O -0.375 0.864 -0.696
C -0.369 1.903 0.317
Si -1.805 1.693 1.527
H 0.448 -3.021 -1.911
H 0.655 -2.710 -0.168
H -0.464 2.830 -0.242
H 0.591 1.900 0.829
H -1.738 0.366 2.161
H -3.076 1.828 0.792
H -1.697 2.758 2.541

C/C=C(/c1ccc([N+](=O)[O-])cc1)C1CC1

| conformer | shape | ΔE (kJ/mol) |
| --- | --- | --- |
| 1 | C2-C3-C4-C5 146°; C6-C7-N8-O9 1°; C2-C3-C13-C14 132° | 0.0 |
| 2 | C2-C3-C4-C5 -98°; C6-C7-N8-O9 0°; C2-C3-C13-C14 48° | 12.6 |
| 3 | C2-C3-C4-C5 136°; C6-C7-N8-O9 0°; C2-C3-C13-C14 28° | 14.2 |

C/C=C(\c1ccc([N+](=O)[O-])cc1)C1CC1

| conformer | shape | ΔE (kJ/mol) |
| --- | --- | --- |
| 1 | C2-C3-C4-C5 51°; C6-C7-N8-O9 0°; C2-C3-C13-C14 17° | 0.0 |
| 2 | C2-C3-C4-C5 58°; C6-C7-N8-O9 179°; C2-C3-C13-C14 -99° | 2.3 |